Bond dissociation enthalpies (computed, isolated molecules, 298.15 K, some bonds left out, ±0.02 eV):

NCCOc1cccc(O)c1

| bond | radicals formed | bond dissociation enthalpy (eV) |
| --- | --- | --- |
| C-H | NCCOc1cc[c]c(O)c1 + [H] | 4.959 |
| C-H | NCCOc1[c]c(O)ccc1 + [H] | 4.945 |
| C-H | NCCOc1[c]ccc(O)c1 + [H] | 4.939 |
| C-H | NCCOc1c[c]cc(O)c1 + [H] | 4.886 |
| C-O | NCCOc1c[c]ccc1 + [OH] | 4.835 |
| C-O | NCC[O] + Oc1c[c]ccc1 | 4.437 |
| N-H | [NH]CCOc1cccc(O)c1 + [H] | 4.378 |
| C-H | NC[CH]Oc1cccc(O)c1 + [H] | 4.203 |
| C-H | N[CH]COc1cccc(O)c1 + [H] | 4.004 |
| C-N | [NH2] + [CH2]COc1cccc(O)c1 | 3.784 |
| O-H | NCCOc1cccc([O])c1 + [H] | 3.751 |
| C-C | [CH2]N + [CH2]Oc1cccc(O)c1 | 3.550 |
| C-O | [CH2]CN + [O]c1cccc(O)c1 | 2.947 |

NCc1ccc2ccc(CO)cc2n1

| bond | radicals formed | bond dissociation enthalpy (eV) |
| --- | --- | --- |
| C-H | NCc1ccc2ccc(CO)[c]c2n1 + [H] | 4.976 |
| C-H | NCc1ccc2c[c]c(CO)cc2n1 + [H] | 4.939 |
| C-H | NCc1[c]cc2ccc(CO)cc2n1 + [H] | 4.890 |
| C-H | NCc1ccc2[c]cc(CO)cc2n1 + [H] | 4.884 |
| C-H | NCc1c[c]c2ccc(CO)cc2n1 + [H] | 4.865 |
| O-H | NCc1ccc2ccc(C[O])cc2n1 + [H] | 4.570 |
| N-H | [NH]Cc1ccc2ccc(CO)cc2n1 + [H] | 4.324 |
| C-C | NCc1ccc2cc[c]cc2n1 + [CH2]O | 4.317 |
| C-C | [CH2]N + OCc1ccc2cc[c]nc2c1 | 3.971 |
| C-H | NCc1ccc2ccc([CH]O)cc2n1 + [H] | 3.580 |
| C-O | [CH2]c1ccc2ccc(CN)nc2c1 + [OH] | 3.505 |
| C-H | N[CH]c1ccc2ccc(CO)cc2n1 + [H] | 3.256 |
| C-N | [NH2] + [CH2]c1ccc2ccc(CO)cc2n1 | 3.236 |

O=C(O)CC(=O)C(=O)C(=O)O

| bond | radicals formed | bond dissociation enthalpy (eV) |
| --- | --- | --- |
| O-H | [O]C(=O)CC(=O)C(=O)C(=O)O + [H] | 4.912 |
| C-O | O=[C]CC(=O)C(=O)C(=O)O + [OH] | 4.833 |
| C-O | O=[C]C(=O)C(=O)CC(=O)O + [OH] | 4.306 |
| C-H | O=C(O)[CH]C(=O)C(=O)C(=O)O + [H] | 4.031 |
| C-C | O=[C]O + [CH2]C(=O)C(=O)C(=O)O | 3.705 |
| C-C | O=[C]C(=O)CC(=O)O + O=[C]O | 3.259 |
| C-C | O=[C]CC(=O)O + O=[C]C(=O)O | 3.202 |
| C-C | [CH2]C(=O)O + O=[C]C(=O)C(=O)O | 3.079 |

O=C(NCCO)OCc1ccccc1

| bond | radicals formed | bond dissociation enthalpy (eV) |
| --- | --- | --- |
| C-H | O=C(NCCO)OCc1[c]cccc1 + [H] | 4.918 |
| C-H | O=C(NCCO)OCc1c[c]ccc1 + [H] | 4.892 |
| C-H | O=C(NCCO)OCc1cc[c]cc1 + [H] | 4.891 |
| N-H | O=C([N]CCO)OCc1ccccc1 + [H] | 4.669 |
| O-H | [O]CCNC(=O)OCc1ccccc1 + [H] | 4.590 |
| C-C | [CH2]OC(=O)NCCO + [c]1ccccc1 | 4.437 |
| C-N | O=[C]OCc1ccccc1 + [NH]CCO | 4.404 |
| C-O | O=[C]NCCO + [O]Cc1ccccc1 | 4.342 |
| C-N | [NH]C(=O)OCc1ccccc1 + [CH2]CO | 4.265 |
| C-O | [CH2]CNC(=O)OCc1ccccc1 + [OH] | 4.185 |
| C-H | O=C(N[CH]CO)OCc1ccccc1 + [H] | 4.068 |
| C-H | O=C(NC[CH]O)OCc1ccccc1 + [H] | 4.034 |
| C-H | O=C(NCCO)O[CH]c1ccccc1 + [H] | 3.829 |
| C-C | [CH2]NC(=O)OCc1ccccc1 + [CH2]O | 3.576 |
| C-O | [O]C(=O)NCCO + [CH2]c1ccccc1 | 3.343 |

CC(C)(C)c1cccc(C(=O)CC=O)c1

| bond | radicals formed | bond dissociation enthalpy (eV) |
| --- | --- | --- |
| C-H | CC(C)(C)c1cc[c]c(C(=O)CC=O)c1 + [H] | 4.890 |
| C-H | CC(C)(C)c1c[c]cc(C(=O)CC=O)c1 + [H] | 4.877 |
| C-H | CC(C)(C)c1[c]ccc(C(=O)CC=O)c1 + [H] | 4.835 |
| C-H | CC(C)(C)c1[c]c(C(=O)CC=O)ccc1 + [H] | 4.808 |
| C-H | [CH2]C(C)(C)c1cccc(C(=O)CC=O)c1 + [H] | 4.443 |
| C-C | CC(C)(C)c1c[c]ccc1 + O=[C]CC=O | 4.313 |
| C-C | C[C](C)C + O=CCC(=O)c1c[c]ccc1 | 4.309 |
| C-H | CC(C)(C)c1cccc(C(=O)[CH]C=O)c1 + [H] | 3.913 |
| C-H | CC(C)(C)c1cccc(C(=O)C[C]=O)c1 + [H] | 3.907 |
| C-C | [CH2]C(=O)c1cccc(C(C)(C)C)c1 + [CH]=O | 3.348 |
| C-C | [CH3] + C[C](C)c1cccc(C(=O)CC=O)c1 | 3.322 |
| C-C | CC(C)(C)c1cccc([C]=O)c1 + [CH2]C=O | 3.301 |

O=C(CB(O)O)N=CC(F)F

| bond | radicals formed | bond dissociation enthalpy (eV) |
| --- | --- | --- |
| B-O | O=C(C[B]O)N=CC(F)F + [OH] | 6.549 |
| O-H | [O]B(O)CC(=O)N=CC(F)F + [H] | 5.071 |
| C-F | O=C(CB(O)O)N=C[CH]F + [F] | 4.514 |
| C-B | [CH2]C(=O)N=CC(F)F + O[B]O | 4.468 |
| C-H | O=C(CB(O)O)N=[C]C(F)F + [H] | 4.366 |
| C-H | O=C([CH]B(O)O)N=CC(F)F + [H] | 4.021 |
| C-C | [CH]=NC(=O)CB(O)O + F[CH]F | 3.953 |
| C-H | O=C(CB(O)O)N=C[C](F)F + [H] | 3.882 |
| C-N | O=[C]CB(O)O + [N]=CC(F)F | 3.376 |
| C-C | O=[C]N=CC(F)F + [CH2]B(O)O | 3.081 |